Distorted molecules: calculated positions (bohr) and forces (hartree/bohr, ±0.00018); atoms in the order of the SMILES, hydrogens last

**ClCc1cccc(/C=C\C2CC2)c1**

Energy above the relaxed shape: 0.0583 hartree

atom	x (bohr)	y (bohr)	z (bohr)	Fx (hartree/bohr)	Fy (hartree/bohr)	Fz (hartree/bohr)
Cl1	-4.815	-5.133	0.874	-0.0001	-0.0037	-0.0051
C2	-2.802	-4.233	3.478	0.0205	0.0344	-0.0665
C3	-2.364	-1.428	3.337	0.0349	-0.0100	-0.0006
C4	-3.656	0.226	4.906	-0.0058	0.0286	-0.0069
C5	-3.097	2.805	4.767	0.0784	-0.0269	-0.0631
C6	-1.030	3.693	3.162	-0.0263	-0.0619	-0.0024
C7	0.306	2.012	1.508	-0.0418	-0.0259	0.0453
C8	2.226	2.877	-0.173	0.0280	0.0982	0.1111
C9	2.990	2.097	-2.263	0.0200	-0.0764	-0.1397
C10	1.705	-0.063	-3.737	-0.0225	0.0516	0.0039
C11	2.190	-0.140	-6.700	0.0085	0.0216	0.0395
C12	3.114	-2.072	-4.924	0.0381	-0.0115	0.0028
C13	-0.328	-0.604	1.796	-0.0033	-0.0015	-0.0129
H14	-3.850	-4.685	4.965	-0.0373	-0.0217	0.0680
H15	-1.109	-5.326	3.290	0.0072	-0.0039	0.0016
H16	-5.201	-0.302	6.126	-0.0002	-0.0091	-0.0001
H17	-3.950	4.232	5.690	-0.0355	0.0373	0.0385
H18	-0.574	5.604	3.047	0.0036	0.0311	0.0022
H19	3.494	4.580	0.530	-0.0342	-0.0305	-0.0060
H20	4.518	3.004	-3.343	-0.0050	-0.0034	0.0113
H21	-0.285	-0.320	-3.159	0.0151	-0.0047	-0.0063
H22	0.544	-0.517	-7.712	-0.0194	-0.0037	-0.0198
H23	3.463	1.357	-7.312	-0.0041	-0.0091	-0.0040
H24	5.120	-1.956	-4.525	0.0004	-0.0067	-0.0019
H25	2.378	-3.932	-4.912	-0.0065	-0.0143	-0.0034
H26	0.712	-2.106	0.682	-0.0128	0.0223	0.0145

**Cc1ccc(-c2cccc(O)c2)cc1**

Energy above the relaxed shape: 0.0198 hartree

atom	x (bohr)	y (bohr)	z (bohr)	Fx (hartree/bohr)	Fy (hartree/bohr)	Fz (hartree/bohr)
C1	4.013	-7.474	0.924	0.0342	0.0110	-0.0110
C2	2.715	-5.026	0.549	-0.0394	-0.0020	-0.0144
C3	0.386	-4.937	-0.798	0.0345	-0.0132	0.0187
C4	-0.830	-2.678	-1.094	-0.0398	-0.0137	-0.0313
C5	0.110	-0.472	-0.225	0.0322	0.0519	0.0310
C6	-1.206	2.012	-0.561	-0.0122	-0.0070	-0.0035
C7	-2.505	2.592	-2.822	0.0442	-0.0642	0.0001
C8	-3.670	4.799	-3.157	-0.0190	0.0328	0.0019
C9	-3.798	6.601	-1.288	0.0113	0.0083	0.0347
C10	-2.582	6.064	1.034	-0.0097	-0.0012	-0.0095
O11	-2.753	7.781	2.943	-0.0167	0.0166	-0.0232
C12	-1.348	3.769	1.402	0.0025	0.0037	-0.0133
C13	2.438	-0.501	1.170	-0.0415	-0.0051	-0.0232
C14	3.599	-2.769	1.522	0.0639	-0.0103	0.0301
H15	5.339	-7.372	2.479	0.0024	0.0010	0.0046
H16	2.805	-9.011	1.263	-0.0204	-0.0181	0.0031
H17	5.161	-7.927	-0.752	-0.0041	-0.0004	0.0037
H18	-0.404	-6.665	-1.532	-0.0018	-0.0017	-0.0012
H19	-2.642	-2.664	-2.126	0.0103	0.0008	0.0070
H20	-2.283	1.210	-4.383	-0.0066	0.0121	0.0108
H21	-4.565	5.185	-4.880	-0.0110	0.0048	-0.0233
H22	-4.770	8.393	-1.508	0.0017	-0.0037	-0.0009
H23	-1.849	7.284	4.381	0.0134	-0.0115	0.0165
H24	-0.441	3.438	3.178	0.0034	-0.0044	0.0086
H25	3.187	1.194	1.925	0.0065	0.0131	0.0043
H26	5.516	-2.810	2.622	-0.0384	0.0004	-0.0204

**CC(=O)CCC(=O)/C=C(\O)P(C)C**

Energy above the relaxed shape: 0.0100 hartree

atom	x (bohr)	y (bohr)	z (bohr)	Fx (hartree/bohr)	Fy (hartree/bohr)	Fz (hartree/bohr)
C1	2.616	-2.352	8.023	-0.0002	0.0003	0.0008
C2	2.397	-0.115	6.291	0.0008	0.0009	-0.0028
O3	4.170	0.676	5.080	0.0002	0.0001	0.0000
C4	-0.177	1.139	6.140	-0.0111	-0.0151	0.0115
C5	-0.693	2.383	3.691	0.0673	0.0576	-0.0188
C6	-0.631	0.705	1.454	-0.0126	-0.0126	-0.0002
O7	-0.658	-1.603	1.830	0.0035	-0.0070	-0.0045
C8	-0.707	1.751	-1.074	0.0021	0.0029	0.0008
C9	-0.809	0.229	-3.143	0.0000	-0.0010	0.0010
O10	-0.859	-2.285	-2.968	0.0001	0.0004	-0.0008
P11	-0.866	1.577	-6.347	-0.0003	-0.0002	0.0000
C12	1.747	-0.275	-7.691	0.0000	0.0006	0.0003
C13	-3.529	-0.263	-7.606	-0.0005	0.0006	0.0004
H14	1.736	-1.953	9.843	0.0002	-0.0001	-0.0003
H15	4.586	-2.867	8.274	-0.0002	0.0001	-0.0001
H16	1.589	-3.924	7.173	-0.0002	0.0000	0.0000
H17	-1.642	-0.278	6.424	0.0013	-0.0037	0.0065
H18	-0.297	2.466	7.718	-0.0005	0.0008	-0.0015
H19	1.000	3.842	3.328	-0.0330	-0.0283	0.0060
H20	-2.292	3.605	3.652	-0.0178	0.0048	0.0018
H21	-0.663	3.773	-1.335	0.0000	-0.0001	0.0000
H22	-0.788	-2.677	-1.141	0.0004	-0.0001	0.0006
H23	3.533	0.377	-6.904	-0.0001	0.0000	-0.0001
H24	1.784	0.041	-9.724	0.0000	0.0001	-0.0002
H25	1.523	-2.283	-7.313	0.0000	-0.0005	0.0001
H26	-3.615	0.034	-9.641	0.0000	0.0001	-0.0004
H27	-3.318	-2.270	-7.215	0.0001	-0.0004	0.0001
H28	-5.291	0.415	-6.786	0.0004	-0.0001	-0.0002

**CC(=O)O[C@H]1C(=O)N[C@@H]1c1cccs1**

Energy above the relaxed shape: 0.0569 hartree

atom	x (bohr)	y (bohr)	z (bohr)	Fx (hartree/bohr)	Fy (hartree/bohr)	Fz (hartree/bohr)
C1	-4.719	-4.959	-2.454	-0.0004	0.0003	0.0001
C2	-3.057	-2.764	-1.810	-0.0004	-0.0002	0.0004
O3	-1.431	-1.875	-3.125	0.0008	0.0002	-0.0005
O4	-3.604	-1.846	0.513	-0.0001	-0.0002	0.0001
C5	-2.203	0.324	1.198	-0.0001	0.0000	-0.0003
C6	-2.576	0.964	4.015	0.0010	-0.0001	0.0004
O7	-4.337	1.472	5.345	0.0001	0.0000	-0.0003
N8	-0.037	0.695	4.441	-0.0022	-0.0009	-0.0004
C9	0.633	-0.094	1.871	-0.0004	0.0020	0.0023
C10	2.538	1.518	0.576	-0.0164	-0.0065	0.0158
C11	4.001	0.908	-1.464	-0.0601	-0.0569	0.0442
C12	5.268	2.978	-1.979	0.1577	-0.0365	-0.2052
C13	5.185	5.077	-0.864	-0.0265	0.0913	0.0754
S14	3.015	4.604	1.489	-0.0160	0.0042	0.0213
H15	-4.683	-6.340	-0.933	0.0001	-0.0001	0.0001
H16	-6.658	-4.301	-2.650	0.0001	0.0000	0.0001
H17	-4.086	-5.798	-4.210	0.0001	-0.0002	-0.0001
H18	-2.518	1.868	-0.123	0.0001	0.0000	0.0002
H19	0.997	0.852	6.028	0.0004	0.0003	0.0004
H20	1.151	-2.083	1.726	0.0002	-0.0003	-0.0001
H21	3.943	-0.925	-2.356	0.0044	0.0046	-0.0032
H22	6.816	2.859	-3.869	-0.0441	0.0034	0.0539
H23	6.104	6.881	-1.049	0.0018	-0.0046	-0.0045

**CS(=O)(=O)CO[P@](=O)(O)OP(=O)(O)O**

Energy above the relaxed shape: 0.0173 hartree

atom	x (bohr)	y (bohr)	z (bohr)	Fx (hartree/bohr)	Fy (hartree/bohr)	Fz (hartree/bohr)
C1	1.921	-4.120	-2.672	-0.0106	-0.0014	0.0253
S2	3.646	-2.168	-0.584	0.0330	-0.0811	0.0199
O3	3.586	0.306	-1.527	-0.0008	0.0523	-0.0170
O4	6.051	-3.421	-0.079	-0.0277	0.0211	-0.0040
C5	1.863	-2.302	2.283	-0.0007	-0.0380	-0.0033
O6	-0.584	-1.461	1.822	-0.0109	0.0088	-0.0005
P7	-1.638	1.040	3.237	0.0467	-0.0207	0.0239
O8	-0.452	1.398	5.675	0.0014	0.0023	-0.0017
O9	-4.436	0.695	3.198	-0.0589	-0.0069	-0.0128
O10	-1.079	3.216	1.331	0.0061	0.0279	-0.0333
P11	-2.393	3.742	-1.396	0.0379	-0.0413	-0.0050
O12	-4.772	2.324	-1.462	-0.0015	0.0064	-0.0075
O13	-0.237	3.026	-3.411	-0.0569	0.0295	0.0163
O14	-2.566	6.631	-1.619	0.0140	0.0078	-0.0074
H15	0.021	-3.394	-2.751	-0.0072	0.0020	-0.0028
H16	2.810	-4.028	-4.445	0.0125	0.0034	-0.0230
H17	1.922	-6.052	-1.984	0.0014	0.0005	0.0023
H18	1.862	-4.350	2.929	-0.0011	0.0246	-0.0097
H19	2.882	-1.215	3.629	0.0082	0.0129	0.0134
H20	-5.231	1.046	1.517	0.0077	-0.0024	0.0109
H21	1.128	2.110	-2.703	0.0244	-0.0159	0.0115
H22	-4.183	7.262	-1.203	-0.0169	0.0083	0.0044

**C#CCC[C@H](O)CC**

Energy above the relaxed shape: 0.2896 hartree

atom	x (bohr)	y (bohr)	z (bohr)	Fx (hartree/bohr)	Fy (hartree/bohr)	Fz (hartree/bohr)
C1	-5.925	0.158	-2.829	-0.0031	-0.0009	-0.0395
C2	-4.475	1.531	-1.642	-0.0815	-0.0553	-0.0345
C3	-3.144	2.730	0.239	0.0043	0.1284	-0.0947
C4	-0.481	2.475	-0.384	-0.0139	-0.0008	0.1554
C5	0.485	0.032	0.055	0.0787	0.0004	0.1479
O6	-0.117	-0.530	3.163	-0.0061	0.1757	-0.0725
C7	3.203	-0.563	-0.232	0.0041	-0.0445	0.2018
C8	4.058	-3.519	0.568	-0.1144	0.1386	0.1240
H9	-6.998	-0.741	-4.495	0.0246	0.0192	0.0427
H10	-3.715	2.651	2.021	-0.0161	-0.0211	0.0762
H11	-3.557	5.247	-0.128	0.0079	-0.0673	0.0076
H12	0.340	2.583	-1.968	0.0383	0.0546	-0.1405
H13	0.306	3.560	1.155	0.0265	0.0130	-0.0076
H14	-0.347	-1.483	-0.245	-0.0991	-0.1287	-0.0634
H15	-0.014	-2.047	3.728	0.0149	-0.1420	0.0334
H16	3.729	-0.035	-1.806	0.0590	0.0382	-0.1698
H17	4.260	0.867	1.102	-0.0157	-0.0306	-0.0194
H18	3.013	-4.836	-0.123	-0.0706	-0.0787	-0.0576
H19	3.627	-4.012	3.042	0.0108	0.0261	-0.0721
H20	5.769	-3.961	0.492	0.1515	-0.0243	-0.0176

**C#CC[C@H](C#N)OC(C)=O**

Energy above the relaxed shape: 0.0127 hartree

atom	x (bohr)	y (bohr)	z (bohr)	Fx (hartree/bohr)	Fy (hartree/bohr)	Fz (hartree/bohr)
C1	1.593	1.351	-5.675	-0.0134	-0.0029	0.0136
C2	-0.176	0.747	-4.335	0.0195	0.0031	-0.0305
C3	-2.362	-0.153	-2.931	0.0378	0.0389	0.0356
C4	-1.337	-1.339	-0.487	-0.0099	-0.0298	0.0007
C5	-3.451	-2.415	1.009	-0.0557	-0.0227	0.0260
N6	-5.261	-3.249	2.048	0.0540	0.0243	-0.0291
O7	-0.152	0.562	0.938	0.0176	-0.0110	0.0129
C8	1.549	-0.390	2.731	-0.0065	0.0166	-0.0130
C9	2.686	1.734	4.141	0.0384	-0.0161	0.0140
O10	2.002	-2.573	3.013	-0.0045	-0.0106	-0.0038
H11	3.172	1.968	-6.774	-0.0042	-0.0019	0.0029
H12	-3.478	1.515	-2.441	-0.0038	-0.0053	0.0024
H13	-3.450	-1.409	-3.935	-0.0239	-0.0306	-0.0237
H14	-0.043	-3.004	-0.843	-0.0094	0.0231	-0.0004
H15	4.134	0.963	5.502	-0.0166	0.0081	-0.0170
H16	3.592	3.056	2.868	-0.0011	0.0022	-0.0022
H17	1.281	2.666	5.194	-0.0185	0.0145	0.0115

**NC(=O)/C=C\OCC=O**

Energy above the relaxed shape: 0.0470 hartree

atom	x (bohr)	y (bohr)	z (bohr)	Fx (hartree/bohr)	Fy (hartree/bohr)	Fz (hartree/bohr)
N1	1.617	-3.120	2.445	0.0410	-0.0272	-0.0034
C2	-0.367	-2.552	3.953	-0.0167	-0.0068	-0.0253
O3	-0.823	-3.724	5.886	0.0017	0.0104	0.0000
C4	-2.157	-0.618	2.875	-0.0388	-0.0371	0.1306
C5	-1.989	0.860	1.017	0.0653	0.0150	-0.0878
O6	-0.088	0.710	-0.781	0.0111	0.0012	0.0028
C7	-0.103	2.478	-2.877	0.0152	-0.1269	-0.0035
C8	2.026	1.624	-4.707	0.0291	-0.0356	0.0292
O9	3.549	-0.132	-4.340	-0.0445	0.0429	-0.0037
H10	2.099	-2.248	0.736	-0.0126	-0.0108	0.0289
H11	2.718	-4.650	3.152	-0.0208	0.0352	-0.0187
H12	-3.782	-0.052	4.289	0.0343	-0.0185	-0.0309
H13	-3.159	2.302	0.667	-0.0502	0.0508	-0.0092
H14	0.117	4.216	-2.272	0.0122	0.0916	0.0265
H15	-1.856	2.121	-3.738	-0.0248	0.0077	-0.0227
H16	2.197	2.748	-6.393	-0.0014	0.0080	-0.0129